**Computed conformers (isolated molecules, atoms numbered as in the SMILES, hydrogens last, ±0.4 kJ/mol)**

C=C/C=C(/C(=O)SC)[Si](C)(C)C

conformer: shape, ΔE (kJ/mol)
1: C1-C2-C3-C4 180°; C3-C4-C5-O6 -131°; C4-C5-S7-C8 -178°; C3-C4-Si9-C10 69°, 0.00
2: C1-C2-C3-C4 47°; C3-C4-C5-O6 136°; C4-C5-S7-C8 179°; C3-C4-Si9-C10 143°, 14.31

C=C/C=C(\C(=O)SC)[Si](C)(C)C

1: C1-C2-C3-C4 -179°; C3-C4-C5-O6 117°; C4-C5-S7-C8 -176°; C3-C4-Si9-C10 16°, 0.00
2: C1-C2-C3-C4 178°; C3-C4-C5-O6 63°; C4-C5-S7-C8 -177°; C3-C4-Si9-C10 102°, 2.28
3: C1-C2-C3-C4 39°; C3-C4-C5-O6 -110°; C4-C5-S7-C8 178°; C3-C4-Si9-C10 -12°, 12.54

O=C(O)OB(O)c1ccc(S[C@@]2(Cl)CCOCC[C@@H]2F)nn1

1: O1-C2-O3-H23 -180°; O1-C2-O4-B5 0°; C2-O4-B5-O6 0°; O4-B5-O6-H24 0°; O4-B5-C7-C8 180°; hydrogen bond O6-H···O1 1.87 Å, 0.00
2: O1-C2-O3-H23 -180°; O1-C2-O4-B5 -180°; C2-O4-B5-O6 -1°; O4-B5-O6-H24 180°; O4-B5-C7-C8 0°; hydrogen bond O3-H···O6 1.78 Å; hydrogen bond O6-H···N22 2.21 Å, 11.13
3: O1-C2-O3-H23 0°; O1-C2-O4-B5 -1°; C2-O4-B5-O6 0°; O4-B5-O6-H24 0°; O4-B5-C7-C8 178°; hydrogen bond O6-H···O1 1.86 Å, 14.38
4: O1-C2-O3-H23 -2°; O1-C2-O4-B5 42°; C2-O4-B5-O6 -155°; O4-B5-O6-H24 4°; O4-B5-C7-C8 -160°, 21.34

O=C(O)OB(O)c1ccc(S[C@@]2(Cl)CCOCC[C@H]2F)nn1

1: O1-C2-O3-H23 0°; O1-C2-O4-B5 0°; C2-O4-B5-O6 0°; O4-B5-O6-H24 0°; O4-B5-C7-C8 -2°; hydrogen bond O6-H···O1 1.90 Å, 0.00
2: O1-C2-O3-H23 0°; O1-C2-O4-B5 0°; C2-O4-B5-O6 0°; O4-B5-O6-H24 0°; O4-B5-C7-C8 -177°; hydrogen bond O6-H···O1 1.86 Å, 1.71
3: O1-C2-O3-H23 2°; O1-C2-O4-B5 -38°; C2-O4-B5-O6 156°; O4-B5-O6-H24 172°; O4-B5-C7-C8 151°, 24.83
4: O1-C2-O3-H23 1°; O1-C2-O4-B5 -35°; C2-O4-B5-O6 156°; O4-B5-O6-H24 172°; O4-B5-C7-C8 146°, 26.49

CC(=O)NCC(O)(O)c1ccc(F)cc1

1: C1-C2-N4-C5 180°; C2-N4-C5-C6 -72°; N4-C5-C6-O7 75°; C5-C6-O7-H22 -28°; C5-C6-O8-H23 172°; hydrogen bond O7-H···O3 1.79 Å, 0.00
2: C1-C2-N4-C5 178°; C2-N4-C5-C6 83°; N4-C5-C6-O7 -175°; C5-C6-O7-H22 171°; C5-C6-O8-H23 -22°; hydrogen bond O8-H···O3 1.96 Å, 0.77
3: C1-C2-N4-C5 -179°; C2-N4-C5-C6 -83°; N4-C5-C6-O7 56°; C5-C6-O7-H22 21°; C5-C6-O8-H23 -170°; hydrogen bond O7-H···O3 1.94 Å, 0.81
4: C1-C2-N4-C5 171°; C2-N4-C5-C6 133°; N4-C5-C6-O7 -57°; C5-C6-O7-H22 42°; C5-C6-O8-H23 -174°, 8.93

C[Si](C)(C)/C(=N/O)c1nccnc1SCN

1: C1-Si2-C5-N6 143°; C5-N6-O7-H26 178°; Si2-C5-C8-N9 -72°; N12-C13-S14-C15 4°; C13-S14-C15-N16 -72°, 0.00
2: C1-Si2-C5-N6 32°; C5-N6-O7-H26 178°; Si2-C5-C8-N9 -74°; N12-C13-S14-C15 3°; C13-S14-C15-N16 69°, 0.92
3: C1-Si2-C5-N6 45°; C5-N6-O7-H26 -179°; Si2-C5-C8-N9 77°; N12-C13-S14-C15 -3°; C13-S14-C15-N16 72°, 2.68
4: C1-Si2-C5-N6 -22°; C5-N6-O7-H26 -179°; Si2-C5-C8-N9 73°; N12-C13-S14-C15 -5°; C13-S14-C15-N16 -177°, 11.42